Bond dissociation enthalpies (computed, gas phase, 298.15 K, machine-learned potential, ±0.02 eV)

CC(=O)c1nnc(NO)nc1F

| bond | radicals formed | bond dissociation enthalpy (eV) |
| --- | --- | --- |
| C-F | CC(=O)c1[c]nc(NO)nn1 + [F] | 5.320 |
| C-H | [CH2]C(=O)c1nnc(NO)nc1F + [H] | 4.162 |
| C-C | C[C]=O + ONc1nn[c]c(F)n1 | 4.087 |
| C-N | CC(=O)c1nn[c]nc1F + [NH]O | 3.949 |
| C-C | [CH3] + O=[C]c1nnc(NO)nc1F | 3.803 |
| N-H | CC(=O)c1nnc([N]O)nc1F + [H] | 3.582 |
| O-H | CC(=O)c1nnc(N[O])nc1F + [H] | 3.394 |
| N-O | CC(=O)c1nnc([NH])nc1F + [OH] | 2.624 |

CC(=O)Nc1cccc(S(=O)(=O)NCN)c1

| bond | radicals formed | bond dissociation enthalpy (eV) |
| --- | --- | --- |
| C-H | CC(=O)Nc1[c]ccc(S(=O)(=O)NCN)c1 + [H] | 4.925 |
| C-H | CC(=O)Nc1cc[c]c(S(=O)(=O)NCN)c1 + [H] | 4.921 |
| C-H | CC(=O)Nc1[c]c(S(=O)(=O)NCN)ccc1 + [H] | 4.909 |
| C-H | CC(=O)Nc1c[c]cc(S(=O)(=O)NCN)c1 + [H] | 4.900 |
| C-N | CC([NH])=O + NCNS(=O)(=O)c1c[c]ccc1 | 4.785 |
| N-H | CC(=O)Nc1cccc(S(=O)(=O)[N]CN)c1 + [H] | 4.440 |
| N-H | CC(=O)Nc1cccc(S(=O)(=O)NC[NH])c1 + [H] | 4.393 |
| C-H | [CH2]C(=O)Nc1cccc(S(=O)(=O)NCN)c1 + [H] | 4.272 |
| N-H | CC(=O)[N]c1cccc(S(=O)(=O)NCN)c1 + [H] | 4.216 |
| C-H | CC(=O)Nc1cccc(S(=O)(=O)N[CH]N)c1 + [H] | 3.938 |
| C-C | [CH3] + NCNS(=O)(=O)c1cccc(N[C]=O)c1 | 3.843 |
| C-N | CC(=O)Nc1cccc(S([NH])(=O)=O)c1 + [CH2]N | 3.673 |
| C-S | CC(=O)Nc1c[c]ccc1 + NCN[S](=O)=O | 3.626 |
| C-N | [CH2]NS(=O)(=O)c1cccc(NC(C)=O)c1 + [NH2] | 3.618 |
| C-N | C[C]=O + [NH]c1cccc(S(=O)(=O)NCN)c1 | 3.586 |
| N-S | CC(=O)Nc1cccc([S](=O)=O)c1 + [NH]CN | 3.175 |

CC(=O)NCC=C=COC(F)(F)F

| bond | radicals formed | bond dissociation enthalpy (eV) |
| --- | --- | --- |
| C-F | CC(=O)NCC=C=CO[C](F)F + [F] | 5.539 |
| N-H | CC(=O)[N]CC=C=COC(F)(F)F + [H] | 4.720 |
| C-H | CC(=O)NCC=C=[C]OC(F)(F)F + [H] | 4.384 |
| C-H | [CH2]C(=O)NCC=C=COC(F)(F)F + [H] | 4.300 |
| C-N | C[C]=O + [NH]CC=C=COC(F)(F)F | 4.237 |
| C-H | CC(=O)NC[C]=C=COC(F)(F)F + [H] | 3.912 |
| C-C | [CH3] + O=[C]NCC=C=COC(F)(F)F | 3.867 |
| C-O | [CH]=C=CCNC(C)=O + [O]C(F)(F)F | 3.690 |
| C-N | CC([NH])=O + [CH2]C=C=COC(F)(F)F | 3.592 |
| C-O | CC(=O)NCC=C=C[O] + F[C](F)F | 3.451 |
| C-H | CC(=O)N[CH]C=C=COC(F)(F)F + [H] | 3.414 |
| C-C | [CH2]NC(C)=O + [CH]=C=COC(F)(F)F | 3.165 |

CC(=O)c1cccc(CN)c1CN

| bond | radicals formed | bond dissociation enthalpy (eV) |
| --- | --- | --- |
| C-H | CC(=O)c1c[c]cc(CN)c1CN + [H] | 4.888 |
| C-H | CC(=O)c1cc[c]c(CN)c1CN + [H] | 4.867 |
| C-H | CC(=O)c1[c]ccc(CN)c1CN + [H] | 4.835 |
| N-H | CC(=O)c1cccc(CN)c1C[NH] + [H] | 4.367 |
| N-H | CC(=O)c1cccc(C[NH])c1CN + [H] | 4.358 |
| C-H | [CH2]C(=O)c1cccc(CN)c1CN + [H] | 4.242 |
| C-C | C[C]=O + NCc1[c]cccc1CN | 4.150 |
| C-C | CC(=O)c1ccc[c]c1CN + [CH2]N | 4.136 |
| C-C | CC(=O)c1[c]c(CN)ccc1 + [CH2]N | 4.050 |
| C-C | [CH3] + NCc1cccc([C]=O)c1CN | 3.642 |
| C-H | CC(=O)c1cccc([CH]N)c1CN + [H] | 3.562 |
| C-H | CC(=O)c1cccc(CN)c1[CH]N + [H] | 3.493 |
| C-N | [CH2]c1c(CN)cccc1C(C)=O + [NH2] | 3.286 |
| C-N | [CH2]c1cccc(C(C)=O)c1CN + [NH2] | 3.262 |

COCC[SiH2]CF

| bond | radicals formed | bond dissociation enthalpy (eV) |
| --- | --- | --- |
| C-F | [CH2][SiH2]CCOC + [F] | 4.549 |
| C-H | COC[CH][SiH2]CF + [H] | 4.228 |
| C-H | [CH2]OCC[SiH2]CF + [H] | 4.182 |
| C-H | COCC[SiH2][CH]F + [H] | 4.127 |
| C-H | CO[CH]C[SiH2]CF + [H] | 4.096 |
| Si-H | COCC[SiH]CF + [H] | 4.040 |
| C-Si | [CH2]COC + FC[SiH2] | 3.883 |
| C-C | [CH2]OC + [CH2][SiH2]CF | 3.692 |
| C-Si | COCC[SiH2] + [CH2]F | 3.682 |
| C-O | C[O] + [CH2]C[SiH2]CF | 3.668 |
| C-O | [CH3] + [O]CC[SiH2]CF | 3.662 |

CS(=O)(=O)CC(=O)NCCc1ccccc1

| bond | radicals formed | bond dissociation enthalpy (eV) |
| --- | --- | --- |
| C-H | CS(=O)(=O)CC(=O)NCCc1c[c]ccc1 + [H] | 4.881 |
| C-H | CS(=O)(=O)CC(=O)NCCc1cc[c]cc1 + [H] | 4.851 |
| C-H | CS(=O)(=O)CC(=O)NCCc1[c]cccc1 + [H] | 4.844 |
| N-H | CS(=O)(=O)CC(=O)[N]CCc1ccccc1 + [H] | 4.799 |
| C-C | [CH2]CNC(=O)CS(C)(=O)=O + [c]1ccccc1 | 4.576 |
| C-H | [CH2]S(=O)(=O)CC(=O)NCCc1ccccc1 + [H] | 4.533 |
| C-N | CS(=O)(=O)C[C]=O + [NH]CCc1ccccc1 | 4.497 |
| C-N | CS(=O)(=O)CC([NH])=O + [CH2]Cc1ccccc1 | 4.401 |
| C-H | CS(=O)(=O)[CH]C(=O)NCCc1ccccc1 + [H] | 4.390 |
| C-H | CS(=O)(=O)CC(=O)N[CH]Cc1ccccc1 + [H] | 4.094 |
| C-C | [CH2]S(C)(=O)=O + O=[C]NCCc1ccccc1 | 4.007 |
| C-H | CS(=O)(=O)CC(=O)NC[CH]c1ccccc1 + [H] | 3.916 |
| C-S | [CH3] + O=C(C[S](=O)=O)NCCc1ccccc1 | 3.217 |
| C-C | [CH2]NC(=O)CS(C)(=O)=O + [CH2]c1ccccc1 | 3.168 |
| C-S | C[S](=O)=O + [CH2]C(=O)NCCc1ccccc1 | 3.032 |

CC(=O)N1CCC(C(=O)O)CC1

| bond | radicals formed | bond dissociation enthalpy (eV) |
| --- | --- | --- |
| O-H | CC(=O)N1CCC(C([O])=O)CC1 + [H] | 4.759 |
| C-O | CC(=O)N1CCC([C]=O)CC1 + [OH] | 4.746 |
| C-H | CC(=O)N1C[CH]C(C(=O)O)CC1 + [H] | 4.383 |
| C-H | [CH2]C(=O)N1CCC(C(=O)O)CC1 + [H] | 4.299 |
| C-H | CC(=O)N1[CH]CC(C(=O)O)CC1 + [H] | 4.006 |
| C-N | C[C]=O + O=C(O)C1CC[N]CC1 | 3.972 |
| C-C | CC(=O)N1CC[CH]CC1 + O=[C]O | 3.968 |
| C-H | CC(=O)N1CC[C](C(=O)O)CC1 + [H] | 3.933 |
| C-C | [CH3] + O=[C]N1CCC(C(=O)O)CC1 | 3.736 |

NCNC(=O)OCC(F)(F)F

| bond | radicals formed | bond dissociation enthalpy (eV) |
| --- | --- | --- |
| C-F | NCNC(=O)OC[C](F)F + [F] | 5.510 |
| N-H | NC[N]C(=O)OCC(F)(F)F + [H] | 4.766 |
| C-N | [NH]CN + O=[C]OCC(F)(F)F | 4.526 |
| N-H | [NH]CNC(=O)OCC(F)(F)F + [H] | 4.449 |
| C-O | NCN[C]=O + [O]CC(F)(F)F | 4.332 |
| C-H | NCNC(=O)O[CH]C(F)(F)F + [H] | 4.314 |
| C-C | [CH2]OC(=O)NCN + F[C](F)F | 4.192 |
| C-H | N[CH]NC(=O)OCC(F)(F)F + [H] | 4.100 |
| C-N | [CH2]N + [NH]C(=O)OCC(F)(F)F | 4.098 |
| C-O | NCNC([O])=O + [CH2]C(F)(F)F | 3.850 |
| C-N | [NH2] + [CH2]NC(=O)OCC(F)(F)F | 3.648 |